Heats of reaction (calculated, isolated molecules, 298.15 K, ±0.04 eV)

reaction,reaction enthalpy (eV),Gibbs energy of reaction (eV)
CC(C)(C)c1cccc(NC(=O)CC(=O)O)c1 + water (O) = CC(C)(C)c1cccc(N)c1 + malonic acid (O=C(O)CC(=O)O),0.256,0.174
C=CCCC(=O)C=CS(C)=O + methane (C) = propene (C=CC) + CCC(=O)C=CS(C)=O,0.091,-0.019
OCc1ccc2c(-c3ccccc3)c[nH]c2c1 + nitric acid (O[N+](=O)[O-]) = O=[N+]([O-])c1ccc(-c2c[nH]c3cc(CO)ccc23)cc1 + water (O),-1.370,-1.293